Bonds broken and formed, computed (gas phase, 298.15 K, bond dissociation enthalpies in kcal/mol, machine-learned potential, ±0.6 kcal/mol)

O=CC(C=CC1CC1)OC(F)(F)F + hydrogen, [H][H] → O=CC(O)C=CC1CC1 + fluoroform, FC(F)F
Broken: O-C in O=CC(C=CC1CC1)OC(F)(F)F 103.0, H-H in hydrogen, [H][H] 104.1
Formed: O-H in O=CC(O)C=CC1CC1 107.3, C-H in fluoroform, FC(F)F 106.6
ΔH = 207.1 - 213.9 = -6.8 kcal/mol